## Computed reaction energies (gas phase, 298.15 K, ±0.6 kcal/mol)

| reaction | ΔH (kcal/mol) | Gibbs energy of reaction (kcal/mol) |
| --- | --- | --- |
| Oc1cc(F)ccn1 + O[N+](=O)[O-] ⇌ O=[N+]([O-])c1cc(F)cc(O)n1 + O | -27.0 | -25.7 |
| Oc1cc(F)ccn1 + ClCl ⇌ Oc1cc(F)cc(Cl)n1 + Cl | -29.6 | -29.1 |
| O=C=CCCCl + ClCl ⇌ O=C=CC(Cl)CCl + Cl | -28.8 | -28.2 |
| O=C=CCCCl + ClCl ⇌ O=C=CCC(Cl)Cl + Cl | -27.4 | -26.8 |
| CC(=O)NC1CN1C#N + ClCl ⇌ CC(=O)NC1C(Cl)N1C#N + Cl | -28.4 | -28.1 |
| CC(=O)NC1CN1C#N + ClCl ⇌ N#CN1CC1NC(=O)CCl + Cl | -26.7 | -25.8 |